# Conformers, computed (isolated molecules, atoms numbered as in the SMILES, hydrogens last, from a machine-learned potential, ±0.1 kcal/mol)

## Cc1ccc(C(=O)C(=O)Oc2ccccc2)cc1

conformer,shape,relative energy (kcal/mol)
1,C4-C5-C6-O7 1°; C5-C6-C8-O9 -56°; C6-C8-O10-C11 177°; C8-O10-C11-C12 -59°,0.00
2,C4-C5-C6-O7 -179°; C5-C6-C8-O9 62°; C6-C8-O10-C11 -177°; C8-O10-C11-C12 -120°,0.02
3,C4-C5-C6-O7 179°; C5-C6-C8-O9 -60°; C6-C8-O10-C11 177°; C8-O10-C11-C12 -83°,0.12
4,C4-C5-C6-O7 -2°; C5-C6-C8-O9 59°; C6-C8-O10-C11 -174°; C8-O10-C11-C12 84°,0.13
5,C4-C5-C6-O7 180°; C5-C6-C8-O9 -55°; C6-C8-O10-C11 174°; C8-O10-C11-C12 -99°,0.19

## C[Si](C)(C)COC(=O)/C=C/c1cccs1

conformer,shape,relative energy (kcal/mol)
1,C1-Si2-C5-O6 -56°; Si2-C5-O6-C7 94°; C5-O6-C7-O8 1°; O6-C7-C9-C10 180°; C9-C10-C11-C12 -180°,0.00
2,C1-Si2-C5-O6 56°; Si2-C5-O6-C7 -94°; C5-O6-C7-O8 -2°; O6-C7-C9-C10 180°; C9-C10-C11-C12 180°,0.01
3,C1-Si2-C5-O6 -58°; Si2-C5-O6-C7 -178°; C5-O6-C7-O8 0°; O6-C7-C9-C10 -180°; C9-C10-C11-C12 180°,0.08
4,C1-Si2-C5-O6 180°; Si2-C5-O6-C7 180°; C5-O6-C7-O8 0°; O6-C7-C9-C10 1°; C9-C10-C11-C12 180°,0.81
5,C1-Si2-C5-O6 -62°; Si2-C5-O6-C7 -94°; C5-O6-C7-O8 -2°; O6-C7-C9-C10 -2°; C9-C10-C11-C12 -180°,0.83

## C[Si](C)(C)COC(=O)/C=C\c1cccs1

conformer,shape,relative energy (kcal/mol)
1,C1-Si2-C5-O6 -176°; Si2-C5-O6-C7 93°; C5-O6-C7-O8 2°; O6-C7-C9-C10 176°; C9-C10-C11-C12 2°,0.00
2,C1-Si2-C5-O6 66°; Si2-C5-O6-C7 93°; C5-O6-C7-O8 2°; O6-C7-C9-C10 -179°; C9-C10-C11-C12 0°,0.01
3,C1-Si2-C5-O6 178°; Si2-C5-O6-C7 -92°; C5-O6-C7-O8 -1°; O6-C7-C9-C10 -176°; C9-C10-C11-C12 0°,0.03
4,C1-Si2-C5-O6 60°; Si2-C5-O6-C7 -179°; C5-O6-C7-O8 -4°; O6-C7-C9-C10 -53°; C9-C10-C11-C12 -34°,1.81
5,C1-Si2-C5-O6 -43°; Si2-C5-O6-C7 178°; C5-O6-C7-O8 4°; O6-C7-C9-C10 -11°; C9-C10-C11-C12 -42°,2.11